## Conformers, calculated (isolated molecules, atoms numbered as in the SMILES, hydrogens last, ±0.1 kcal/mol)

### FC(F)(F)OC#Cc1cccnn1

| conformer | shape | energy above the lowest (kcal/mol) |
| --- | --- | --- |
| 1 | F1-C2-O5-C6 61° | 0.00 |
| 2 | F1-C2-O5-C6 -60° | 0.25 |

16
FC(F)(F)OC#Cc1cccnn1 conformer 1, 0.00 kcal/mol
F -2.6879 -2.7474 -1.2815
C -3.4338 -1.7625 -0.8189
F -4.6218 -2.2196 -0.5010
F -3.5484 -0.8433 -1.7585
O -2.9004 -1.2316 0.3390
C -1.6956 -0.7174 0.2147
C -0.5973 -0.2376 0.1450
C 0.7114 0.3409 0.0891
C 1.2893 0.9048 1.2324
C 2.5481 1.4391 1.0953
C 3.1325 1.3727 -0.1673
N 2.5396 0.8242 -1.2250
N 1.3235 0.3033 -1.1015
H 0.7528 0.9087 2.1693
H 3.0696 1.8931 1.9247
H 4.1185 1.7727 -0.3556

16
FC(F)(F)OC#Cc1cccnn1 conformer 2, 0.25 kcal/mol
F -2.0644 -3.3813 0.8622
C -2.2372 -2.5978 1.9088
F -1.1658 -2.6820 2.6780
F -3.2936 -2.9856 2.5828
O -2.4758 -1.2934 1.5288
C -1.5194 -0.7332 0.8178
C -0.6833 -0.1783 0.1590
C 0.3235 0.5027 -0.6001
C 0.9326 1.6579 -0.0979
C 1.8849 2.2565 -0.8885
C 2.1603 1.6554 -2.1140
N 1.5562 0.5498 -2.5451
N 0.6311 -0.0311 -1.7900
H 0.6517 2.0436 0.8703
H 2.4038 3.1518 -0.5803
H 2.8954 2.0649 -2.7919

### FC(F)(F)OC#Cc1cccs1

| conformer | shape | energy above the lowest (kcal/mol) |
| --- | --- | --- |
| 1 | F1-C2-O5-C6 62° | 0.00 |
| 2 | F1-C2-O5-C6 -180° | 0.02 |

15
FC(F)(F)OC#Cc1cccs1 conformer 1, 0.00 kcal/mol
F -3.1861 1.3128 1.6368
C -3.5827 1.0212 0.4102
F -4.6843 1.6807 0.1374
F -3.8172 -0.2775 0.3461
O -2.6510 1.4114 -0.5253
C -1.4726 0.8274 -0.4172
C -0.3746 0.3393 -0.3722
C 0.9047 -0.2670 -0.3345
C 2.0305 0.1690 0.3211
C 3.1390 -0.6923 0.1319
C 2.8369 -1.7654 -0.6608
S 1.2113 -1.7373 -1.1813
H 2.0452 1.0722 0.9100
H 4.1139 -0.5262 0.5615
H 3.4870 -2.5683 -0.9637

15
FC(F)(F)OC#Cc1cccs1 conformer 2, 0.02 kcal/mol
F 4.2816 2.5282 -0.1232
C 3.1596 1.9825 0.2846
F 2.3013 2.9320 0.6150
F 3.3915 1.2407 1.3532
O 2.6894 1.2238 -0.7633
C 1.5534 0.5938 -0.5314
C 0.5141 0.0043 -0.3977
C -0.7005 -0.7028 -0.2242
C -1.9810 -0.2079 -0.2771
C -2.9606 -1.2054 -0.0495
C -2.4093 -2.4378 0.1689
S -0.7039 -2.3952 0.1047
H -2.1940 0.8314 -0.4703
H -4.0229 -1.0208 -0.0504
H -2.9188 -3.3667 0.3606

### FC(F)(F)OC#Cc1n[nH]c(CCC[C@@H]2CCOS2)n1

| conformer | shape | energy above the lowest (kcal/mol) |
| --- | --- | --- |
| 1 | F1-C2-O5-C6 180°; N10-C11-C12-C13 93°; C11-C12-C13-C14 -64°; C12-C13-C14-C15 -70°; C13-C14-C15-C16 -169° | 0.00 |
| 2 | F1-C2-O5-C6 61°; N10-C11-C12-C13 14°; C11-C12-C13-C14 66°; C12-C13-C14-C15 -159°; C13-C14-C15-C16 173° | 0.17 |
| 3 | F1-C2-O5-C6 60°; N10-C11-C12-C13 136°; C11-C12-C13-C14 -64°; C12-C13-C14-C15 178°; C13-C14-C15-C16 -177° | 1.43 |
| 4 | F1-C2-O5-C6 61°; N10-C11-C12-C13 96°; C11-C12-C13-C14 56°; C12-C13-C14-C15 56°; C13-C14-C15-C16 178° | 1.45 |
| 5 | F1-C2-O5-C6 62°; N10-C11-C12-C13 -130°; C11-C12-C13-C14 73°; C12-C13-C14-C15 -73°; C13-C14-C15-C16 -63° | 2.08 |

### FC(F)(F)O/C(=C/S)c1cc2scc(Cc3cnno3)c2cn1

| conformer | shape | energy above the lowest (kcal/mol) |
| --- | --- | --- |
| 1 | F1-C2-O5-C6 69°; C2-O5-C6-C7 -85°; C6-C7-S8-H25 -2°; O5-C6-C9-C10 5°; C13-C14-C15-C16 109° | 0.00 |
| 2 | F1-C2-O5-C6 171°; C2-O5-C6-C7 83°; C6-C7-S8-H25 1°; O5-C6-C9-C10 -2°; C13-C14-C15-C16 108° | 0.00 |
| 3 | F1-C2-O5-C6 53°; C2-O5-C6-C7 85°; C6-C7-S8-H25 2°; O5-C6-C9-C10 -4°; C13-C14-C15-C16 4° | 0.59 |
| 4 | F1-C2-O5-C6 -171°; C2-O5-C6-C7 -85°; C6-C7-S8-H25 -2°; O5-C6-C9-C10 2°; C13-C14-C15-C16 -110° | 0.78 |

### FC(F)(F)O/C(=C\c1nccnn1)c1cnsn1

| conformer | shape | energy above the lowest (kcal/mol) |
| --- | --- | --- |
| 1 | F1-C2-O5-C6 173°; C2-O5-C6-C7 -92°; C6-C7-C8-N9 -8°; O5-C6-C14-C15 6° | 0.00 |
| 2 | F1-C2-O5-C6 -50°; C2-O5-C6-C7 92°; C6-C7-C8-N9 -176°; O5-C6-C14-C15 -6° | 0.64 |
| 3 | F1-C2-O5-C6 51°; C2-O5-C6-C7 -101°; C6-C7-C8-N9 3°; O5-C6-C14-C15 -164° | 1.95 |
| 4 | F1-C2-O5-C6 -170°; C2-O5-C6-C7 105°; C6-C7-C8-N9 171°; O5-C6-C14-C15 158° | 3.01 |

### FC(F)(F)O/C(=C\c1nccnn1)c1nnon1

| conformer | shape | energy above the lowest (kcal/mol) |
| --- | --- | --- |
| 1 | F1-C2-O5-C6 -177°; C2-O5-C6-C7 92°; C6-C7-C8-N9 11°; O5-C6-C14-N15 179° | 0.00 |
| 2 | F1-C2-O5-C6 -60°; C2-O5-C6-C7 90°; C6-C7-C8-N9 -164°; O5-C6-C14-N15 179° | 0.72 |
| 3 | F1-C2-O5-C6 63°; C2-O5-C6-C7 103°; C6-C7-C8-N9 -2°; O5-C6-C14-N15 -25° | 1.07 |
| 4 | F1-C2-O5-C6 -176°; C2-O5-C6-C7 101°; C6-C7-C8-N9 -179°; O5-C6-C14-N15 -18° | 1.81 |